Conformers of CCOCc1ccccc1CSc1ccc2ccccc2c1, calculated (isolated molecules, atoms numbered as in the SMILES, hydrogens last, ±0.1 kcal/mol):

| conformer | shape | ΔE (kcal/mol) |
| --- | --- | --- |
| 1 | C1-C2-O3-C4 -177°; C2-O3-C4-C5 -66°; O3-C4-C5-C6 117°; C9-C10-C11-S12 96°; C10-C11-S12-C13 -60° | 0.00 |
| 2 | C1-C2-O3-C4 177°; C2-O3-C4-C5 69°; O3-C4-C5-C6 -113°; C9-C10-C11-S12 17°; C10-C11-S12-C13 72° | 0.24 |
| 3 | C1-C2-O3-C4 -178°; C2-O3-C4-C5 -67°; O3-C4-C5-C6 116°; C9-C10-C11-S12 72°; C10-C11-S12-C13 62° | 0.47 |
| 4 | C1-C2-O3-C4 -179°; C2-O3-C4-C5 178°; O3-C4-C5-C6 113°; C9-C10-C11-S12 100°; C10-C11-S12-C13 -58° | 0.97 |
| 5 | C1-C2-O3-C4 179°; C2-O3-C4-C5 174°; O3-C4-C5-C6 113°; C9-C10-C11-S12 101°; C10-C11-S12-C13 -58° | 0.97 |